# Conformers (calculated, isolated molecules, atoms numbered as in the SMILES, hydrogens last, ±0.1 kcal/mol)

## c1ccc(C[P@H]c2ccccc2)cc1

conformer: shape | energy above the lowest (kcal/mol)
- 1: C3-C4-C5-P6 -94°; C4-C5-P6-C7 49°; C5-P6-C7-C8 -88° | 0.00
- 2: C3-C4-C5-P6 -79°; C4-C5-P6-C7 -68°; C5-P6-C7-C8 -79° | 0.63
- 3: C3-C4-C5-P6 -104°; C4-C5-P6-C7 167°; C5-P6-C7-C8 -79° | 1.68

## CN(C#N)[C@H]1OC[C@@H](Cl)CS1

- 1: C1-N2-C5-O6 59°; N2 on C5 axial; Cl9 on C8 equatorial | 0.00
- 2: C1-N2-C5-O6 177°; N2 on C5 axial; Cl9 on C8 equatorial | 0.67
- 3: C1-N2-C5-O6 -53°; N2 on C5 equatorial; Cl9 on C8 axial | 1.78
- 4: C1-N2-C5-O6 65° | 2.58
- 5: C1-N2-C5-O6 -57° | 3.86